Calculated positions (Å) and forces (eV/Å, ±0.009), distorted molecules. Atoms in the order of the SMILES, hydrogens last

**FC(F)(F)O[C@H]1CC[C@H](Br)C1**

Energy above the relaxed shape: 0.246 eV

F1: at (-2.015, 1.709, 2.681); force (0.020, -0.852, 0.057)
C2: at (-1.751, 0.597, 1.964); force (-0.475, 0.760, 1.339)
F3: at (-2.770, 0.437, 1.133); force (-0.252, -0.305, -0.452)
F4: at (-1.756, -0.484, 2.786); force (-0.067, 0.633, -0.278)
O5: at (-0.590, 0.799, 1.393); force (1.080, -0.716, -1.220)
C6: at (-0.177, -0.262, 0.429); force (-1.117, 1.101, 0.146)
C7: at (-0.639, 0.060, -0.999); force (-0.297, 0.197, -0.170)
C8: at (0.641, 0.368, -1.759); force (0.941, -0.538, 0.308)
C9: at (1.732, -0.459, -1.041); force (-2.947, -0.624, 0.618)
Br10: at (1.544, -2.385, -1.529); force (0.059, 0.452, 0.054)
C11: at (1.325, -0.281, 0.406); force (0.874, -0.215, 1.202)
H12: at (-0.661, -1.157, 0.760); force (0.145, -0.633, 0.319)
H13: at (-1.349, 0.890, -1.004); force (0.173, -0.042, 0.030)
H14: at (-1.168, -0.793, -1.435); force (0.238, 0.054, 0.137)
H15: at (0.928, 1.405, -1.650); force (0.006, 0.359, 0.016)
H16: at (0.623, 0.121, -2.795); force (-0.231, -0.023, -0.795)
H17: at (2.721, -0.244, -1.224); force (2.030, 0.582, -0.626)
H18: at (1.685, 0.711, 0.771); force (-0.209, -0.651, -0.316)
H19: at (1.713, -1.059, 1.088); force (0.029, 0.464, -0.369)

Bond to hydrogen, length, relaxed length, force on H away from its neighbour:
C6–H12 1.070 1.088 0.563
C7–H13 1.092 1.086 -0.145
C7–H14 1.094 1.088 -0.212
C8–H15 1.081 1.094 0.347
C8–H16 1.065 1.086 0.782
C9–H17 1.029 1.084 2.185
C11–H18 1.117 1.092 -0.749
C11–H19 1.105 1.086 -0.544

**CC(C)/C=N\N**

Energy above the relaxed shape: 6.788 eV

C1: at (1.257, 1.182, 0.805); force (-4.027, -1.454, 2.020)
C2: at (0.107, 0.347, 0.294); force (5.213, -1.879, -6.484)
C3: at (-0.433, 0.876, -1.036); force (6.149, -6.468, 3.922)
C4: at (0.374, -1.318, 0.055); force (20.481, 22.696, -2.388)
N5: at (-0.308, -2.127, 0.102); force (-17.539, -19.374, 1.750)
N6: at (-1.655, -1.753, 0.523); force (-0.590, 0.800, -2.304)
H7: at (1.699, 0.705, 1.600); force (0.537, -0.822, 2.596)
H8: at (1.194, 2.208, 0.974); force (-1.021, 1.588, 0.332)
H9: at (1.948, 1.056, 0.173); force (5.522, -0.488, -5.414)
H10: at (-0.566, 0.296, 0.908); force (-7.413, -0.020, 6.769)
H11: at (-0.507, 1.763, -0.955); force (-2.830, 11.582, 1.433)
H12: at (-1.042, 0.402, -1.570); force (-5.818, -3.777, -3.442)
H13: at (0.342, 0.965, -1.694); force (2.998, -0.678, -1.889)
H14: at (1.467, -1.405, -0.380); force (-1.617, -0.362, 0.956)
H15: at (-1.817, -0.884, -0.150); force (-0.485, -2.540, 1.911)
H16: at (-2.233, -2.557, 0.193); force (0.439, 1.194, 0.235)

Bond to hydrogen, length, relaxed length, force on H away from its neighbour:
C1–H7 1.027 1.089 2.622
C1–H8 1.042 1.090 1.680
C1–H9 0.945 1.090 7.725
C2–H10 0.912 1.093 10.024
C3–H11 0.894 1.089 11.859
C3–H12 0.938 1.091 7.642
C3–H13 1.021 1.091 3.435
C4–H14 1.180 1.086 -1.824
N6–H15 1.111 1.012 -3.074
N6–H16 1.044 1.007 -1.237

**NC(=O)NC(=O)NC1CC1**

Energy above the relaxed shape: 0.168 eV

N1: at (-2.747, 0.654, -1.945); force (-0.034, 0.004, 0.004)
C2: at (-2.486, 0.329, -0.667); force (-0.013, -0.003, 0.003)
O3: at (-3.317, 0.102, 0.189); force (0.009, 0.005, -0.008)
N4: at (-1.124, 0.266, -0.323); force (0.009, 0.002, 0.016)
C5: at (-0.029, 0.428, -1.141); force (-0.010, 0.006, -0.043)
O6: at (-0.096, 0.690, -2.333); force (0.001, -0.005, 0.031)
N7: at (1.174, 0.250, -0.514); force (0.018, 0.015, 0.015)
C8: at (1.361, 0.217, 0.901); force (-0.034, -0.057, -0.045)
C9: at (1.028, -1.057, 1.636); force (-0.884, -1.961, -1.493)
C10: at (2.459, -0.659, 1.418); force (-0.023, -0.056, -0.031)
H11: at (-3.710, 0.682, -2.219); force (0.019, -0.002, 0.002)
H12: at (-1.983, 0.785, -2.590); force (0.006, -0.003, -0.008)
H13: at (-0.978, 0.002, 0.636); force (0.000, -0.007, -0.003)
H14: at (1.952, 0.522, -1.091); force (0.007, 0.004, -0.010)
H15: at (1.186, 1.147, 1.429); force (-0.011, -0.005, 0.002)
H16: at (0.609, -1.954, 0.980); force (0.974, 2.122, 1.556)
H17: at (0.619, -0.969, 2.629); force (-0.046, -0.067, -0.005)
H18: at (3.026, -0.301, 2.261); force (0.006, 0.000, 0.023)
H19: at (3.018, -1.218, 0.683); force (0.006, 0.008, -0.004)

Bond to hydrogen, length, relaxed length, force on H away from its neighbour:
N1–H11 1.002 1.002 -0.019
N1–H12 1.008 1.008 0.009
N4–H13 1.005 1.005 -0.001
N7–H14 1.006 1.006 0.012
C8–H15 1.084 1.084 -0.002
C9–H16 1.188 1.079 -2.806
C9–H17 1.078 1.078 0.007
C10–H18 1.077 1.077 0.021
C10–H19 1.079 1.079 0.002

**C[Si](C)(C)/C=C\C=C/c1ccco1**

Energy above the relaxed shape: 11.573 eV

C1: at (-3.215, -1.601, 2.320); force (5.100, -3.560, 0.121)
Si2: at (-2.016, -1.204, 0.893); force (-0.075, -1.981, -3.243)
C3: at (-3.098, -0.524, -0.723); force (-21.244, -6.798, 27.837)
C4: at (-1.094, -2.908, 0.122); force (-3.294, 0.598, 6.518)
C5: at (-0.746, 0.106, 1.487); force (1.351, -5.647, -13.840)
C6: at (0.389, 0.335, 0.741); force (-4.089, 0.533, 0.760)
C7: at (0.421, 0.188, -0.642); force (0.191, -5.093, -5.763)
C8: at (1.484, 0.373, -1.517); force (1.142, 4.879, -2.100)
C9: at (2.557, 1.577, -1.473); force (-6.570, -3.664, 8.926)
C10: at (3.543, 1.947, -2.128); force (5.391, 2.408, -2.432)
C11: at (4.484, 2.700, -1.266); force (-0.950, 2.967, -2.540)
C12: at (3.764, 3.089, -0.156); force (0.807, -4.159, 0.422)
O13: at (2.729, 2.213, -0.062); force (-1.801, -0.706, -1.812)
H14: at (-2.550, -1.988, 3.188); force (-0.277, 0.552, -1.236)
H15: at (-3.359, -0.682, 2.650); force (-2.257, 4.058, 1.641)
H16: at (-3.891, -2.397, 2.356); force (-1.818, -0.340, -0.721)
H17: at (-3.513, 0.342, -0.106); force (0.315, -0.534, -1.707)
H18: at (-3.993, -1.222, -0.978); force (1.754, 1.146, 0.531)
H19: at (-2.624, -0.391, -1.295); force (20.052, 6.366, -24.754)
H20: at (-0.454, -2.842, -0.650); force (2.236, 0.199, -2.307)
H21: at (-1.957, -3.533, -0.040); force (-0.412, -0.169, -0.848)
H22: at (-0.738, -3.425, 1.105); force (0.397, 0.877, -1.833)
H23: at (-0.855, 0.306, 2.329); force (-1.068, 3.994, 13.281)
H24: at (0.887, 1.175, 0.982); force (2.795, 2.217, 1.693)
H25: at (-0.292, -0.662, -1.285); force (1.488, 2.466, 2.482)
H26: at (1.473, 0.240, -2.678); force (-0.700, -0.733, 2.306)
H27: at (3.482, 1.808, -3.164); force (1.108, -0.331, -1.391)
H28: at (5.140, 3.433, -1.736); force (0.606, -0.680, 0.242)
H29: at (4.170, 3.241, 0.841); force (-0.179, 1.137, -0.235)

Bond to hydrogen, length, relaxed length, force on H away from its neighbour:
C1–H14 1.160 1.091 -1.268
C1–H15 0.987 1.091 4.656
C1–H16 1.045 1.091 1.410
C3–H17 1.141 1.092 -1.442
C3–H18 1.163 1.091 -2.153
C3–H19 0.755 1.090 32.478
C4–H20 1.005 1.089 3.209
C4–H21 1.078 1.092 0.555
C4–H22 1.166 1.091 -1.812
C5–H23 0.872 1.087 13.869
C6–H24 1.006 1.082 3.641
C7–H25 1.282 1.083 -3.707
C8–H26 1.169 1.083 -2.201
C10–H27 1.047 1.075 1.356
C11–H28 1.090 1.076 -0.197
C12–H29 1.087 1.074 -0.123